Isomers, calculated (isolated molecules, 298.15 K):

C7H16N2 (±0.8 kJ/mol):

isomer: relative enthalpy (kJ/mol)
C[C@@H]1C[C@H](N)CCCN1: 2.0
C[C@@H]1C[C@@H](N)CCCN1: 0.0

C15H17N5O (±1.3 kJ/mol):

O=C(Nc1ccccc1)N1CC[C@@H]2Nc3[nH]cnc3[C@H]2C1: 18.9
O=C(Nc1ccccc1)N1CC[C@@H]2Nc3[nH]cnc3[C@@H]2C1: 0.0

C18H35N3O3 (±1.4 kJ/mol):

CO[C@@H]1CC[C@@H]2CCCN[C@@](OC)([C@@H](O)[C@@H]3CCCN3)[C@@H]2CNC1: 15.7
CO[C@@H]1CC[C@H]2CCCN[C@@](OC)([C@H](O)[C@@H]3CCCN3)[C@H]2CNC1: 14.6
CO[C@@H]1CC[C@@H]2CCCN[C@](OC)([C@@H](O)[C@H]3CCCN3)[C@H]2CNC1: 6.3
CO[C@@H]1CC[C@H]2CCCN[C@](OC)([C@@H](O)[C@@H]3CCCN3)[C@@H]2CNC1: 0.0

C10H10N2O4 (±3 kJ/mol):

COC(=O)c1cc(C2CC2)nc([N+](=O)[O-])c1: 439.0
CC(=O)N(O)c1ccc(C=O)cc1C(N)=O: 185.3
CC(=O)c1ccc(/C=N/O)c(C(=O)O)c1N: 174.1
CC(=O)N(C(=O)O)c1cccc(N)c1C=O: 0.0

C5H8O2 (±1.4 kJ/mol):

C#CC[C@@H](O)CO: 77.0
C#CCC(C)(O)O: 27.2
O=C=CCCCO: 0.0

C5H8O4 (±1.7 kJ/mol):

COC(=O)CC(=O)OC: 52.8
CCC(=O)OCC(=O)O: 0.0

C18H28N2O (±1.3 kJ/mol):

CO[C@@H]1CCCN[C@@H]2CCC[C@@H](NCc3ccccc3)[C@@H]21: 18.4
CO[C@@H]1CCCN[C@@H]2CCC[C@H](NCc3ccccc3)[C@@H]21: 7.0
CO[C@@H]1CCCN[C@@H]2CCC[C@H](NCc3ccccc3)[C@H]21: 1.0
CO[C@@H]1CCCN[C@@H]2CCC[C@@H](NCc3ccccc3)[C@H]21: 0.0

C6H12N2O3 (±2 kJ/mol):

CC[C@@H]1CN([N+](=O)[O-])CCO1: 452.3
CN(C)[C@@H]1CO[C@@H]([N+](=O)[O-])C1: 446.5
CN(C)[C@@H]1C[C@@H]([N+](=O)[O-])CO1: 439.3
O/N=C/OCCC1(O)CNC1: 411.4
CN(CC(=O)O)C(=O)CCN: 56.6
CC(=O)NC[C@@H](CN)C(=O)O: 9.0
CCCNC(=O)[C@@H](N)C(=O)O: 1.6
CCCNC(=O)NCC(=O)O: 0.0